Vibrations, computed (gas phase, harmonic)

**CNC(=O)[C@]1(F)[C@H](Br)O[C@@H]1F, C5H6BrF2NO2**

Vibrational wavenumbers, cm⁻¹: 37, 47, 72, 86, 169, 174, 228, 263, 298, 319, 335, 363, 436, 483, 549, 556, 747, 775, 817, 886, 989, 1035, 1066, 1093, 1127, 1152, 1162, 1197, 1219, 1229, 1275, 1328, 1356, 1402, 1462, 1490, 1519, 1588, 1765, 3055, 3128, 3137, 3161, 3163, 3664
Zero-point energy: 307.5 kJ/mol
Entropy at 298.15 K (vibrations below 60 cm^-1 counted as 60): 450.9 J/(mol K)
Rotational constants (GHz): 0.894, 0.720, 0.578

**NN[C@@]1(C=O)CC[C@@H](S(N)(=O)=O)NC1, C6H14N4O3S**

Vibrational wavenumbers, cm⁻¹: 47, 53, 68, 104, 144, 176, 198, 206, 241, 259, 286, 299, 318, 342, 366, 394, 413, 433, 503, 515, 529, 563, 590, 665, 688, 747, 801, 818, 829, 878, 911, 921, 960, 985, 1002, 1020, 1043, 1075, 1091, 1128, 1155, 1170, 1189, 1206, 1207, 1244, 1276, 1278, 1317, 1331, 1349, 1365, 1379, 1402, 1405, 1416, 1485, 1487, 1498, 1515, 1532, 1591, 1673, 1779, 2962, 2972, 3005, 3045, 3062, 3099, 3106, 3116, 3462, 3500, 3528, 3532, 3580, 3643
Zero-point energy: 606.9 kJ/mol
Entropy at 298.15 K (vibrations below 60 cm^-1 counted as 60): 496.7 J/(mol K)
Rotational constants (GHz): 1.334, 0.347, 0.332

**N[C@@H](c1ncns1)[C@@H](O)[C@@H]1C[C@H](CCO)CCS1, C11H19N3O2S2**

Vibrational wavenumbers, cm⁻¹: 27, 31, 46, 51, 74, 100, 105, 144, 155, 190, 209, 234, 254, 262, 270, 300, 312, 327, 359, 360, 382, 413, 426, 465, 513, 573, 595, 611, 661, 666, 700, 720, 735, 749, 792, 808, 849, 884, 896, 912, 918, 928, 949, 962, 1002, 1015, 1051, 1058, 1072, 1088, 1099, 1111, 1132, 1137, 1157, 1176, 1203, 1206, 1214, 1225, 1250, 1267, 1274, 1300, 1303, 1308, 1318, 1326, 1339, 1342, 1359, 1366, 1394, 1398, 1407, 1412, 1431, 1447, 1463, 1472, 1476, 1481, 1494, 1533, 1534, 1658, 2982, 3010, 3014, 3016, 3027, 3037, 3043, 3045, 3047, 3068, 3075, 3076, 3106, 3106, 3228, 3486, 3574, 3715, 3857
Zero-point energy: 811.8 kJ/mol
Entropy at 298.15 K (vibrations below 60 cm^-1 counted as 60): 581.0 J/(mol K)
Rotational constants (GHz): 0.717, 0.163, 0.146

**N[C@@H](c1ncns1)[C@@H](O)[C@H]1C[C@H](CCO)CCS1, C11H19N3O2S2**

Vibrational wavenumbers, cm⁻¹: 26, 32, 41, 46, 79, 102, 110, 142, 156, 188, 211, 228, 242, 262, 308, 319, 338, 343, 356, 390, 417, 425, 430, 452, 496, 545, 571, 587, 639, 655, 683, 699, 722, 747, 762, 790, 869, 890, 893, 900, 927, 928, 941, 966, 971, 1006, 1027, 1052, 1075, 1094, 1106, 1112, 1130, 1144, 1167, 1176, 1183, 1200, 1215, 1236, 1247, 1257, 1275, 1302, 1305, 1309, 1313, 1324, 1337, 1340, 1346, 1380, 1391, 1399, 1411, 1421, 1434, 1438, 1456, 1472, 1480, 1490, 1495, 1535, 1538, 1654, 3005, 3012, 3017, 3030, 3036, 3044, 3047, 3054, 3063, 3074, 3080, 3082, 3096, 3109, 3224, 3508, 3595, 3729, 3860
Zero-point energy: 812.0 kJ/mol
Entropy at 298.15 K (vibrations below 60 cm^-1 counted as 60): 578.4 J/(mol K)
Rotational constants (GHz): 0.530, 0.204, 0.170